# Geometry (computed, gas phase, Å, at the energy minimum)

## C=C(CO/C=C/CN)C(F)F, C7H11F2NO

Rotational constants (GHz): 2.567, 0.397, 0.371

22
C7H11F2NO
C -0.4898 1.5816 -0.8611
F 1.3514 -3.4732 2.4250
H 1.5262 -1.4964 2.3474
H 1.2565 2.0442 0.2346
C 0.1750 -1.0389 -0.1088
C 0.8828 -2.2877 1.9679
H 1.0753 -3.2815 -1.3433
C 1.1591 -3.3145 -0.2665
F -0.3551 -2.1066 2.5151
N -2.0388 3.5334 -0.6123
H 0.1511 -1.1020 -1.1989
H 0.0158 3.6472 -0.9097
C 0.5765 1.2796 -0.1163
H -2.8431 3.0323 -0.9665
H -2.0220 3.3723 0.3869
C 0.7668 -2.2817 0.4733
H -0.8442 -0.8891 0.2587
O 0.9859 0.0543 0.3017
H -1.1714 0.8158 -1.2081
H 1.5641 -4.2060 0.1864
C -0.8123 3.0050 -1.2124
H -0.9100 3.1120 -2.2931

## CC(C)(c1cc(Cl)cc2nn[nH]c12)[C@H](N)S(=O)(=O)[C@H](CN)NN, C12H20ClN7O2S

Rotational constants (GHz): 0.277, 0.205, 0.201

43
C12H20ClN7O2S
N -2.3997 1.6342 0.1916
H 0.6630 0.7915 1.1334
H -2.9782 0.8260 0.3356
H -0.7451 -0.0244 -3.7683
C 1.3139 2.5878 -1.1068
N 0.3324 0.2336 3.0788
H 0.9073 4.4114 -0.0291
O 0.1232 -2.6447 1.6174
C -0.8311 -0.5522 -1.6699
C 0.8478 1.3300 -1.5341
C -0.4054 0.8371 -1.2031
H 1.3382 -0.7497 4.4768
S -0.3130 -1.3903 1.0399
H 2.7902 0.1527 2.3945
H 0.2562 -1.7033 3.6841
N -2.6602 2.7482 0.9035
C -2.3572 -0.7117 -1.6967
H 0.7441 -0.7772 -3.1859
H 3.6253 -1.1285 0.3697
H -2.7833 -0.8416 -0.7055
H -0.6229 0.5621 3.0500
H -2.6192 -1.5888 -2.2858
H -2.8128 0.1527 -2.1785
C 0.7957 -0.0907 1.7591
N -1.6730 3.5704 0.7824
H -0.1347 -3.6392 -0.5659
H -1.6221 -3.0365 -0.8407
Cl 2.9284 3.0391 -1.5565
H 1.5198 0.7334 -2.1307
C -0.3409 -0.7913 -3.1080
C -0.1528 -1.6311 -0.7909
H 0.9270 -1.5950 -0.9377
C 0.5509 3.4453 -0.3508
N 2.7535 -0.6175 0.3854
H -0.6799 -1.7681 -3.4429
N -0.6464 -2.9448 -1.0949
C -1.1759 1.7053 -0.3993
C -0.7179 2.9717 -0.0053
C 2.2441 -0.5452 1.7526
H 2.3092 -1.5367 2.1963
O -1.6668 -0.9559 1.3220
N 0.4117 -0.7805 4.0765
H 2.9565 0.3121 0.0379